**Computed conformers (gas phase, atoms numbered as in the SMILES, hydrogens last, from a machine-learned potential, ±0.1 kcal/mol)**

CC(C)(CN)[C@@H]1CNC[C@@H](CCN2CCCCCC2)C1:

{"conformer": "1", "shape": "C1-C2-C4-N5 66°; C2-C4-N5-H29 -69°; C1-C2-C6-C7 -160°; C9-C10-C11-C12 -172°; C10-C11-C12-N13 -176°; C2 on C6 axial; C11 on C10 equatorial", "delta_e_kcal_per_mol": 0.00}
{"conformer": "2", "shape": "C1-C2-C4-N5 179°; C2-C4-N5-H29 -79°; C1-C2-C6-C7 60°; C9-C10-C11-C12 -69°; C10-C11-C12-N13 -179°; C2 on C6 axial; C11 on C10 equatorial", "delta_e_kcal_per_mol": 0.66}
{"conformer": "3", "shape": "C1-C2-C4-N5 -62°; C2-C4-N5-H29 -76°; C1-C2-C6-C7 -71°; C9-C10-C11-C12 -62°; C10-C11-C12-N13 -164°; C2 on C6 axial; C11 on C10 equatorial", "delta_e_kcal_per_mol": 1.13}
{"conformer": "4", "shape": "C1-C2-C4-N5 -64°; C2-C4-N5-H29 -172°; C1-C2-C6-C7 -69°; C9-C10-C11-C12 -62°; C10-C11-C12-N13 -51°", "delta_e_kcal_per_mol": 1.17}
{"conformer": "5", "shape": "C1-C2-C4-N5 -178°; C2-C4-N5-H29 -172°; C1-C2-C6-C7 158°; C9-C10-C11-C12 -63°; C10-C11-C12-N13 -174°; C2 on C6 axial; C11 on C10 equatorial", "delta_e_kcal_per_mol": 1.91}

CC(C)(CN)[C@@H]1CNC[C@H](CCN2CCCCCC2)C1:

{"conformer": "1", "shape": "C1-C2-C4-N5 -179°; C2-C4-N5-H29 -70°; C1-C2-C6-C7 -158°; C9-C10-C11-C12 61°; C10-C11-C12-N13 50°; C2 on C6 equatorial; C11 on C10 equatorial", "delta_e_kcal_per_mol": 0.00}
{"conformer": "2", "shape": "C1-C2-C4-N5 65°; C2-C4-N5-H29 -165°; C1-C2-C6-C7 -45°; C9-C10-C11-C12 67°; C10-C11-C12-N13 -80°; C2 on C6 equatorial; C11 on C10 equatorial", "delta_e_kcal_per_mol": 0.28}
{"conformer": "3", "shape": "C1-C2-C4-N5 52°; C2-C4-N5-H29 -79°; C1-C2-C6-C7 -65°; C9-C10-C11-C12 165°; C10-C11-C12-N13 -180°; C2 on C6 equatorial; C11 on C10 equatorial", "delta_e_kcal_per_mol": 0.30}
{"conformer": "4", "shape": "C1-C2-C4-N5 53°; C2-C4-N5-H29 -75°; C1-C2-C6-C7 177°; C9-C10-C11-C12 66°; C10-C11-C12-N13 -79°; C2 on C6 equatorial; C11 on C10 equatorial", "delta_e_kcal_per_mol": 0.39}
{"conformer": "5", "shape": "C1-C2-C4-N5 66°; C2-C4-N5-H29 -166°; C1-C2-C6-C7 71°; C9-C10-C11-C12 62°; C10-C11-C12-N13 165°; C2 on C6 equatorial; C11 on C10 equatorial", "delta_e_kcal_per_mol": 0.51}

CC(C)(C)c1ccc(C2CC2)nn1:

{"conformer": "1", "shape": "C1-C2-C5-C6 1°; C7-C8-C9-C10 -144°", "delta_e_kcal_per_mol": 0.00}
{"conformer": "2", "shape": "C1-C2-C5-C6 -60°; C7-C8-C9-C10 35°", "delta_e_kcal_per_mol": 1.62}

O[C@@H]1NCC[C@@]2(F)O[C@@H](Cl)[C@H]12:

{"conformer": "1", "shape": "H12-O1-C2-N3 74°; O1 on C2 axial; F7 on C6 axial; O8 on C6 equatorial; C9 on C11 equatorial", "delta_e_kcal_per_mol": 0.00}
{"conformer": "2", "shape": "H12-O1-C2-N3 -76°; O1 on C2 axial; F7 on C6 axial; O8 on C6 equatorial; C9 on C11 equatorial", "delta_e_kcal_per_mol": 3.73}
{"conformer": "3", "shape": "H12-O1-C2-N3 -65°", "delta_e_kcal_per_mol": 5.76}

C=C[C@@H](S/C=C/c1ccc(C)cc1)C(=C)C:

{"conformer": "1", "shape": "C1-C2-C3-S4 0°; C2-C3-S4-C5 69°; C3-S4-C5-C6 -159°; C5-C6-C7-C8 -1°; C2-C3-C14-C15 -22°", "delta_e_kcal_per_mol": 0.00}
{"conformer": "2", "shape": "C1-C2-C3-S4 120°; C2-C3-S4-C5 -178°; C3-S4-C5-C6 152°; C5-C6-C7-C8 -180°; C2-C3-C14-C15 130°", "delta_e_kcal_per_mol": 0.04}
{"conformer": "3", "shape": "C1-C2-C3-S4 120°; C2-C3-S4-C5 -175°; C3-S4-C5-C6 152°; C5-C6-C7-C8 178°; C2-C3-C14-C15 130°", "delta_e_kcal_per_mol": 0.09}
{"conformer": "4", "shape": "C1-C2-C3-S4 2°; C2-C3-S4-C5 74°; C3-S4-C5-C6 151°; C5-C6-C7-C8 170°; C2-C3-C14-C15 -22°", "delta_e_kcal_per_mol": 0.13}
{"conformer": "5", "shape": "C1-C2-C3-S4 114°; C2-C3-S4-C5 -63°; C3-S4-C5-C6 -146°; C5-C6-C7-C8 13°; C2-C3-C14-C15 126°", "delta_e_kcal_per_mol": 0.24}

C=C[C@@H](S/C=C\c1ccc(C)cc1)C(=C)C:

{"conformer": "1", "shape": "C1-C2-C3-S4 0°; C2-C3-S4-C5 72°; C3-S4-C5-C6 169°; C5-C6-C7-C8 20°; C2-C3-C14-C15 -20°", "delta_e_kcal_per_mol": 0.00}
{"conformer": "2", "shape": "C1-C2-C3-S4 119°; C2-C3-S4-C5 71°; C3-S4-C5-C6 -160°; C5-C6-C7-C8 -24°; C2-C3-C14-C15 -4°", "delta_e_kcal_per_mol": 0.09}
{"conformer": "3", "shape": "C1-C2-C3-S4 119°; C2-C3-S4-C5 -65°; C3-S4-C5-C6 165°; C5-C6-C7-C8 -159°; C2-C3-C14-C15 -2°", "delta_e_kcal_per_mol": 0.39}
{"conformer": "4", "shape": "C1-C2-C3-S4 -3°; C2-C3-S4-C5 -73°; C3-S4-C5-C6 166°; C5-C6-C7-C8 -163°; C2-C3-C14-C15 -27°", "delta_e_kcal_per_mol": 0.49}
{"conformer": "5", "shape": "C1-C2-C3-S4 -4°; C2-C3-S4-C5 -75°; C3-S4-C5-C6 -169°; C5-C6-C7-C8 -19°; C2-C3-C14-C15 -27°", "delta_e_kcal_per_mol": 0.53}